Geometry (calculated, gas phase, Å, at the energy minimum):

23
C7H13NO2
H 1.4028 -3.7581 -0.5498
C -2.9735 0.8054 -0.9189
H 1.7085 -3.5377 1.2592
H -2.7060 0.1744 -0.0714
O -0.3855 1.2952 0.0825
H -0.3793 -0.7639 1.6235
C 0.9396 1.0720 0.0149
H 2.5850 1.2071 -0.8744
C 0.7979 -1.9142 0.2729
H 1.2759 0.9710 2.0997
O -2.3132 2.0578 -0.8529
C 1.3322 -3.1331 0.3285
H 0.4316 -1.5409 -0.6786
C 1.4214 0.3293 1.2293
N 1.6124 1.4706 -0.9870
C -0.9575 1.9581 -1.0548
H -0.7097 1.3764 -1.9465
H 2.4890 0.1436 1.1190
C 0.6728 -0.9917 1.4445
H -2.7191 0.2873 -1.8476
H -0.5475 2.9607 -1.1319
H 1.0610 -1.4791 2.3392
H -4.0388 1.0099 -0.8995
SMILES: C=CCCC(=N)OCOC

19
C6H10BrNO
H 1.9519 -1.3477 1.5243
C 0.0016 1.2879 -0.8204
N 1.0673 1.0540 -1.4576
H 1.3737 -1.1547 -0.1275
H -0.5380 -2.5338 -0.6204
H 0.9417 1.2847 -2.4384
C 1.1194 -0.9819 0.9165
O -0.1161 1.0919 0.5041
H 0.8334 0.7179 2.2230
Br -1.3481 2.2042 -3.1952
H -1.7496 -2.9478 0.7138
H 1.9208 1.0210 0.8447
C -0.8481 -2.4349 0.4119
H -0.4750 -1.6282 2.3023
C -1.3290 1.8020 -1.3101
H -1.5919 2.7129 -0.7824
C 1.0155 0.5128 1.1703
H -2.0942 1.0527 -1.1339
C -0.1353 -1.7131 1.2748
SMILES: C=CCCOC(=N)CBr

22
C7H13NO
H -2.6444 -0.9782 1.9259
C -0.6596 -0.4374 2.3739
C 1.0322 -1.1411 0.6678
H -1.2680 2.4156 -2.4199
H 1.5778 -1.9818 0.2406
C 1.0111 0.0485 -1.3644
H 0.7114 1.0832 -3.1872
H -0.6161 0.0284 -2.7110
H 0.0974 2.6686 -1.3321
H 0.5917 -2.1577 2.4680
H -1.2174 1.5926 -0.8571
H 2.6413 0.4038 -2.2151
N 2.2773 -0.0616 -1.3908
H -0.0215 0.2996 2.8517
C 0.1119 0.7515 -2.3409
C 0.0367 -1.5881 1.7179
C -0.6149 1.9299 -1.6974
H 1.7648 -0.4444 1.0774
O 0.2902 -0.4867 -0.3634
H -2.4284 0.5842 2.8892
C -1.9796 -0.2669 2.3983
H -0.6937 -2.2621 1.2686
SMILES: C=CCCOC(=N)CC

22
C7H10F3NO
H 1.0078 0.0088 -4.1087
H -0.6866 2.3767 -1.2145
H -2.1941 -0.7742 1.5224
C 0.6691 1.4008 0.1042
C -0.9955 -2.4899 1.2530
C 0.2874 0.8177 -2.3017
H 0.8643 -0.5412 3.1953
H 1.6245 0.8775 0.1013
N 0.8724 0.0551 2.3756
H 1.7150 1.6424 -3.6149
F 0.1175 -3.0633 1.7229
H 1.0139 2.6787 -1.5589
C -1.2542 -1.1571 1.9124
H 0.7240 2.2066 0.8353
F -0.8635 -2.3875 -0.0700
O -0.3601 0.4828 0.5041
C 1.0424 0.8222 -3.3988
C 0.2977 1.9066 -1.2739
F -2.0076 -3.3321 1.4916
H -0.3729 -0.0199 -2.1101
C -0.1459 -0.1684 1.6548
H -1.3554 -1.3424 2.9786
SMILES: C=CCCOC(=N)CC(F)(F)F

29
C10H17NO
H 2.1097 0.1865 -1.8787
H -2.2830 -0.9082 -0.3277
C 2.0006 -0.2774 3.0732
C -3.9048 -2.0056 -2.0881
H 2.8909 -0.7606 3.4673
H 2.5190 1.5232 -0.0993
H 0.1435 1.0224 1.7458
H -1.1045 0.5823 -2.7203
H -0.8405 -1.4067 -1.2245
H -2.4492 1.1277 -1.6892
H 0.8350 -1.3460 1.4363
H -4.3696 -1.8759 -1.1193
C -1.8011 -0.8962 -1.3061
H 1.1708 -0.4464 3.7574
H 2.4694 -0.8094 1.0030
C 1.4577 1.5907 0.1438
C 2.1000 1.2120 2.6759
N 1.0984 0.2386 -1.9216
C -2.6607 -1.5873 -2.3164
H 1.7634 1.9617 3.3885
H 3.1080 1.4617 2.3420
H 1.1881 2.6461 0.2120
H -2.2246 -1.7324 -3.2993
C 1.5940 -0.5877 1.6159
O -0.6484 1.1884 -0.7981
C 0.6676 0.9520 -0.9618
H -4.4864 -2.4916 -2.8578
C 1.1903 0.8963 1.4682
C -1.5336 0.5420 -1.7208
SMILES: C=CCCOC(=N)CC1CCC1